## Computed geometry of Cc1cccc(S(=O)(=O)NCC(C)C)c1, C11H17NO2S (isolated molecules, Å, at the energy minimum)

32
Cc1cccc(S(=O)(=O)NCC(C)C)c1
C 2.3419 -3.3736 0.1530
C 1.8080 -2.2984 1.0564
C 1.4417 -2.5829 2.3717
C 0.9878 -1.5834 3.2264
C 0.8811 -0.2737 2.7769
C 1.2375 0.0113 1.4625
S 1.0456 1.6576 0.8542
O 1.0905 2.5429 1.9713
O 1.9169 1.7996 -0.2658
N -0.4788 1.7513 0.2789
C -0.8855 0.8989 -0.8363
C -2.1264 1.4600 -1.5197
C -2.6256 0.4663 -2.5601
C -1.8431 2.8173 -2.1473
C 1.6994 -0.9831 0.6069
H 1.9145 -4.3428 0.4029
H 3.4251 -3.4531 0.2497
H 2.1183 -3.1567 -0.8895
H 1.5196 -3.6000 2.7336
H 0.7224 -1.8254 4.2456
H 0.5491 0.5214 3.4285
H -1.1457 1.8136 1.0367
H -0.0555 0.8803 -1.5435
H -1.0700 -0.1276 -0.5018
H -2.9032 1.5795 -0.7563
H -1.8692 0.3104 -3.3312
H -2.8585 -0.5006 -2.1139
H -3.5245 0.8395 -3.0485
H -1.0970 2.7163 -2.9376
H -1.4590 3.5218 -1.4128
H -2.7474 3.2341 -2.5890
H 1.9899 -0.7208 -0.4017

Rotational constants (GHz): 0.762, 0.342, 0.282